## Bond dissociation enthalpies (calculated, isolated molecules, 298.15 K, some bonds left out, from a machine-learned potential, ±0.02 eV)

### CC(=O)CC(O)S(C)=O

{"bond": "C-H", "radicals_formed": "[CH2]S(=O)C(O)CC(C)=O + hydrogen atom ([H])", "bond_dissociation_enthalpy_ev": 4.418}
{"bond": "C-O", "radicals_formed": "CC(=O)C[CH]S(C)=O + hydroxyl radical ([OH])", "bond_dissociation_enthalpy_ev": 4.184}
{"bond": "C-H", "radicals_formed": "[CH2]C(=O)CC(O)S(C)=O + hydrogen atom ([H])", "bond_dissociation_enthalpy_ev": 4.181}
{"bond": "C-H", "radicals_formed": "CC(=O)C[C](O)S(C)=O + hydrogen atom ([H])", "bond_dissociation_enthalpy_ev": 4.070}
{"bond": "C-H", "radicals_formed": "CC(=O)[CH]C(O)S(C)=O + hydrogen atom ([H])", "bond_dissociation_enthalpy_ev": 4.023}
{"bond": "C-C", "radicals_formed": "methyl radical ([CH3]) + CS(=O)C(O)C[C]=O", "bond_dissociation_enthalpy_ev": 3.736}
{"bond": "C-C", "radicals_formed": "acetyl radical (C[C]=O) + [CH2]C(O)S(C)=O", "bond_dissociation_enthalpy_ev": 3.662}
{"bond": "C-C", "radicals_formed": "[CH2]C(C)=O + CS(=O)[CH]O", "bond_dissociation_enthalpy_ev": 3.511}
{"bond": "C-S", "radicals_formed": "CC(=O)CC(O)[S]=O + methyl radical ([CH3])", "bond_dissociation_enthalpy_ev": 2.438}
{"bond": "C-S", "radicals_formed": "CC(=O)C[CH]O + C[S]=O", "bond_dissociation_enthalpy_ev": 2.247}

### CC(=O)CC(O)[N+](=O)[O-]

{"bond": "O-H", "radicals_formed": "CC(=O)CC([O])[N+](=O)[O-] + hydrogen atom ([H])", "bond_dissociation_enthalpy_ev": 4.726}
{"bond": "C-O", "radicals_formed": "CC(=O)C[CH][N+](=O)[O-] + hydroxyl radical ([OH])", "bond_dissociation_enthalpy_ev": 4.189}
{"bond": "C-H", "radicals_formed": "CC(=O)[CH]C(O)[N+](=O)[O-] + hydrogen atom ([H])", "bond_dissociation_enthalpy_ev": 4.181}
{"bond": "C-H", "radicals_formed": "[CH2]C(=O)CC(O)[N+](=O)[O-] + hydrogen atom ([H])", "bond_dissociation_enthalpy_ev": 4.177}
{"bond": "C-C", "radicals_formed": "methyl radical ([CH3]) + O=[C]CC(O)[N+](=O)[O-]", "bond_dissociation_enthalpy_ev": 3.793}
{"bond": "C-H", "radicals_formed": "CC(=O)C[C](O)[N+](=O)[O-] + hydrogen atom ([H])", "bond_dissociation_enthalpy_ev": 3.736}
{"bond": "C-C", "radicals_formed": "acetyl radical (C[C]=O) + [CH2]C(O)[N+](=O)[O-]", "bond_dissociation_enthalpy_ev": 3.695}
{"bond": "C-C", "radicals_formed": "[CH2]C(C)=O + O=[N+]([O-])[CH]O", "bond_dissociation_enthalpy_ev": 3.225}
{"bond": "C-N", "radicals_formed": "CC(=O)C[CH]O + O=[N+][O-]", "bond_dissociation_enthalpy_ev": 2.552}

### CCC(O)CC(C)=O

{"bond": "O-H", "radicals_formed": "CCC([O])CC(C)=O + hydrogen atom ([H])", "bond_dissociation_enthalpy_ev": 4.682}
{"bond": "C-H", "radicals_formed": "[CH2]CC(O)CC(C)=O + hydrogen atom ([H])", "bond_dissociation_enthalpy_ev": 4.396}
{"bond": "C-H", "radicals_formed": "C[CH]C(O)CC(C)=O + hydrogen atom ([H])", "bond_dissociation_enthalpy_ev": 4.337}
{"bond": "C-O", "radicals_formed": "CC[CH]CC(C)=O + hydroxyl radical ([OH])", "bond_dissociation_enthalpy_ev": 4.277}
{"bond": "C-H", "radicals_formed": "[CH2]C(=O)CC(O)CC + hydrogen atom ([H])", "bond_dissociation_enthalpy_ev": 4.179}
{"bond": "C-H", "radicals_formed": "CCC(O)[CH]C(C)=O + hydrogen atom ([H])", "bond_dissociation_enthalpy_ev": 4.086}
{"bond": "C-H", "radicals_formed": "CC[C](O)CC(C)=O + hydrogen atom ([H])", "bond_dissociation_enthalpy_ev": 4.068}
{"bond": "C-C", "radicals_formed": "methyl radical ([CH3]) + [CH2]C(O)CC(C)=O", "bond_dissociation_enthalpy_ev": 3.937}
{"bond": "C-C", "radicals_formed": "[CH2]C(O)CC + acetyl radical (C[C]=O)", "bond_dissociation_enthalpy_ev": 3.758}
{"bond": "C-C", "radicals_formed": "ethyl radical ([CH2]C) + CC(=O)C[CH]O", "bond_dissociation_enthalpy_ev": 3.729}
{"bond": "C-C", "radicals_formed": "CCC(O)C[C]=O + methyl radical ([CH3])", "bond_dissociation_enthalpy_ev": 3.714}
{"bond": "C-C", "radicals_formed": "CC[CH]O + [CH2]C(C)=O", "bond_dissociation_enthalpy_ev": 3.641}

### COCC(=O)CC(N)O

{"bond": "O-H", "radicals_formed": "COCC(=O)CC(N)[O] + hydrogen atom ([H])", "bond_dissociation_enthalpy_ev": 4.737}
{"bond": "N-H", "radicals_formed": "COCC(=O)CC([NH])O + hydrogen atom ([H])", "bond_dissociation_enthalpy_ev": 4.441}
{"bond": "C-H", "radicals_formed": "[CH2]OCC(=O)CC(N)O + hydrogen atom ([H])", "bond_dissociation_enthalpy_ev": 4.207}
{"bond": "C-O", "radicals_formed": "COCC(=O)C[CH]N + hydroxyl radical ([OH])", "bond_dissociation_enthalpy_ev": 4.123}
{"bond": "C-H", "radicals_formed": "COCC(=O)[CH]C(N)O + hydrogen atom ([H])", "bond_dissociation_enthalpy_ev": 4.080}
{"bond": "C-H", "radicals_formed": "COCC(=O)C[C](N)O + hydrogen atom ([H])", "bond_dissociation_enthalpy_ev": 4.056}
{"bond": "C-N", "radicals_formed": "COCC(=O)C[CH]O + amino radical ([NH2])", "bond_dissociation_enthalpy_ev": 3.842}
{"bond": "C-C", "radicals_formed": "COC[C]=O + [CH2]C(N)O", "bond_dissociation_enthalpy_ev": 3.772}
{"bond": "C-O", "radicals_formed": "methyl radical ([CH3]) + NC(O)CC(=O)C[O]", "bond_dissociation_enthalpy_ev": 3.636}
{"bond": "C-H", "radicals_formed": "CO[CH]C(=O)CC(N)O + hydrogen atom ([H])", "bond_dissociation_enthalpy_ev": 3.618}
{"bond": "C-C", "radicals_formed": "[CH2]C(=O)COC + N[CH]O", "bond_dissociation_enthalpy_ev": 3.583}
{"bond": "C-C", "radicals_formed": "[CH2]OC + NC(O)C[C]=O", "bond_dissociation_enthalpy_ev": 3.487}
{"bond": "C-O", "radicals_formed": "methoxy radical (C[O]) + [CH2]C(=O)CC(N)O", "bond_dissociation_enthalpy_ev": 3.388}

### COCC(O)CC(C)=O

{"bond": "O-H", "radicals_formed": "COCC([O])CC(C)=O + hydrogen atom ([H])", "bond_dissociation_enthalpy_ev": 4.649}
{"bond": "C-O", "radicals_formed": "COC[CH]CC(C)=O + hydroxyl radical ([OH])", "bond_dissociation_enthalpy_ev": 4.287}
{"bond": "C-H", "radicals_formed": "CO[CH]C(O)CC(C)=O + hydrogen atom ([H])", "bond_dissociation_enthalpy_ev": 4.183}
{"bond": "C-H", "radicals_formed": "[CH2]OCC(O)CC(C)=O + hydrogen atom ([H])", "bond_dissociation_enthalpy_ev": 4.181}
{"bond": "C-H", "radicals_formed": "[CH2]C(=O)CC(O)COC + hydrogen atom ([H])", "bond_dissociation_enthalpy_ev": 4.179}
{"bond": "C-H", "radicals_formed": "COCC(O)[CH]C(C)=O + hydrogen atom ([H])", "bond_dissociation_enthalpy_ev": 4.100}
{"bond": "C-H", "radicals_formed": "COC[C](O)CC(C)=O + hydrogen atom ([H])", "bond_dissociation_enthalpy_ev": 4.086}
{"bond": "C-O", "radicals_formed": "methoxy radical (C[O]) + [CH2]C(O)CC(C)=O", "bond_dissociation_enthalpy_ev": 3.767}
{"bond": "C-C", "radicals_formed": "COCC(O)C[C]=O + methyl radical ([CH3])", "bond_dissociation_enthalpy_ev": 3.723}
{"bond": "C-C", "radicals_formed": "[CH2]C(O)COC + acetyl radical (C[C]=O)", "bond_dissociation_enthalpy_ev": 3.706}
{"bond": "C-C", "radicals_formed": "[CH2]OC + CC(=O)C[CH]O", "bond_dissociation_enthalpy_ev": 3.624}
{"bond": "C-O", "radicals_formed": "methyl radical ([CH3]) + CC(=O)CC(O)C[O]", "bond_dissociation_enthalpy_ev": 3.620}
{"bond": "C-C", "radicals_formed": "COC[CH]O + [CH2]C(C)=O", "bond_dissociation_enthalpy_ev": 3.573}

### CSCC(=O)CCO

{"bond": "O-H", "radicals_formed": "CSCC(=O)CC[O] + hydrogen atom ([H])", "bond_dissociation_enthalpy_ev": 4.660}
{"bond": "C-O", "radicals_formed": "[CH2]CC(=O)CSC + hydroxyl radical ([OH])", "bond_dissociation_enthalpy_ev": 4.173}
{"bond": "C-H", "radicals_formed": "[CH2]SCC(=O)CCO + hydrogen atom ([H])", "bond_dissociation_enthalpy_ev": 4.123}
{"bond": "C-H", "radicals_formed": "CSCC(=O)C[CH]O + hydrogen atom ([H])", "bond_dissociation_enthalpy_ev": 4.111}
{"bond": "C-H", "radicals_formed": "CSCC(=O)[CH]CO + hydrogen atom ([H])", "bond_dissociation_enthalpy_ev": 4.062}
{"bond": "C-C", "radicals_formed": "CSC[C]=O + [CH2]CO", "bond_dissociation_enthalpy_ev": 3.783}
{"bond": "C-H", "radicals_formed": "CS[CH]C(=O)CCO + hydrogen atom ([H])", "bond_dissociation_enthalpy_ev": 3.664}
{"bond": "C-C", "radicals_formed": "[CH2]C(=O)CSC + [CH2]O", "bond_dissociation_enthalpy_ev": 3.604}
{"bond": "C-C", "radicals_formed": "[CH2]SC + O=[C]CCO", "bond_dissociation_enthalpy_ev": 3.373}
{"bond": "C-S", "radicals_formed": "methyl radical ([CH3]) + O=C(C[S])CCO", "bond_dissociation_enthalpy_ev": 3.277}
{"bond": "C-S", "radicals_formed": "C[S] + [CH2]C(=O)CCO", "bond_dissociation_enthalpy_ev": 2.937}

### O=C(CCO)CC1CO1

{"bond": "O-H", "radicals_formed": "[O]CCC(=O)CC1CO1 + hydrogen atom ([H])", "bond_dissociation_enthalpy_ev": 4.671}
{"bond": "C-H", "radicals_formed": "O=C(CCO)CC1[CH]O1 + hydrogen atom ([H])", "bond_dissociation_enthalpy_ev": 4.512}
{"bond": "C-H", "radicals_formed": "O=C(CCO)C[C]1CO1 + hydrogen atom ([H])", "bond_dissociation_enthalpy_ev": 4.432}
{"bond": "C-O", "radicals_formed": "[CH2]CC(=O)CC1CO1 + hydroxyl radical ([OH])", "bond_dissociation_enthalpy_ev": 4.185}
{"bond": "C-H", "radicals_formed": "O=C(C[CH]O)CC1CO1 + hydrogen atom ([H])", "bond_dissociation_enthalpy_ev": 4.116}
{"bond": "C-H", "radicals_formed": "O=C([CH]CO)CC1CO1 + hydrogen atom ([H])", "bond_dissociation_enthalpy_ev": 4.054}
{"bond": "C-H", "radicals_formed": "O=C([CH]C1CO1)CCO + hydrogen atom ([H])", "bond_dissociation_enthalpy_ev": 3.937}
{"bond": "C-C", "radicals_formed": "[CH2]C(=O)CCO + [CH]1CO1", "bond_dissociation_enthalpy_ev": 3.902}
{"bond": "C-C", "radicals_formed": "O=[C]CC1CO1 + [CH2]CO", "bond_dissociation_enthalpy_ev": 3.772}
{"bond": "C-C", "radicals_formed": "[CH2]C(=O)CC1CO1 + [CH2]O", "bond_dissociation_enthalpy_ev": 3.600}
{"bond": "C-C", "radicals_formed": "O=[C]CCO + [CH2]C1CO1", "bond_dissociation_enthalpy_ev": 3.568}

### O=C(CCO)CCO

{"bond": "O-H", "radicals_formed": "[O]CCC(=O)CCO + hydrogen atom ([H])", "bond_dissociation_enthalpy_ev": 4.574}
{"bond": "C-O", "radicals_formed": "[CH2]CC(=O)CCO + hydroxyl radical ([OH])", "bond_dissociation_enthalpy_ev": 4.075}
{"bond": "C-H", "radicals_formed": "O=C(C[CH]O)CCO + hydrogen atom ([H])", "bond_dissociation_enthalpy_ev": 4.022}
{"bond": "C-H", "radicals_formed": "O=C([CH]CO)CCO + hydrogen atom ([H])", "bond_dissociation_enthalpy_ev": 3.980}
{"bond": "C-C", "radicals_formed": "O=[C]CCO + [CH2]CO", "bond_dissociation_enthalpy_ev": 3.691}
{"bond": "C-C", "radicals_formed": "[CH2]C(=O)CCO + [CH2]O", "bond_dissociation_enthalpy_ev": 3.507}